## Computed tautomers (gas phase, 298.15 K, from a machine-learned potential, ±0.7 kcal/mol)

tautomer A: tautomer B, ΔH (A to B) (kcal/mol), ΔG (A to B) (kcal/mol), B at equilibrium (%)
CCc1cccc(S(=O)(=O)NCC(N)=O)c1: CCc1cccc(S(=O)(=O)NCC(=N)O)c1, 12.5, 12.5, <1
CCc1cccc(S(=O)(=O)NCC(N)=O)c1: CCc1cccc(S(=O)(=O)NC=C(N)O)c1, 20.8, 20.4, <1